# Calculated bond lengths and angles (gas phase, atoms numbered as in the SMILES, hydrogens last)

## CSc1ccncc1N(C)C

bond: length (Å)
C1-S2: 1.798
S2-C3: 1.751
C3:C4: 1.391
C4:C5: 1.391
C5:N6: 1.330
N6:C7: 1.338
C7:C8: 1.392
C8-N9: 1.416
N9-C10: 1.452
N9-C11: 1.460
C8:C3: 1.408
C1-H12: 1.087
C1-H13: 1.088
C1-H14: 1.087
C4-H15: 1.079
C5-H16: 1.082
C7-H17: 1.082
C10-H18: 1.098
C10-H19: 1.088
C10-H20: 1.089
C11-H21: 1.087
C11-H22: 1.098
C11-H23: 1.089

angle: value (degrees)
C1-S2-C3: 101.6
S2-C3-C4: 124.7
S2-C3-C8: 117.4
C4-C3-C8: 117.8
C3-C4-C5: 119.1
C4-C5-N6: 124.0
C5-N6-C7: 116.5
N6-C7-C8: 124.7
C7-C8-N9: 123.4
C7-C8-C3: 117.8
N9-C8-C3: 118.8
C8-N9-C10: 115.3
C8-N9-C11: 113.0
C10-N9-C11: 110.6

## CSc1cnccc1C(C)C

bond: length (Å)
C1-S2: 1.807
S2-C3: 1.772
C3:C4: 1.399
C4:N5: 1.331
N5:C6: 1.336
C6:C7: 1.386
C7:C8: 1.395
C8-C9: 1.509
C9-C10: 1.528
C9-C11: 1.528
C8:C3: 1.401
C1-H12: 1.088
C1-H13: 1.087
C1-H14: 1.088
C4-H15: 1.083
C6-H16: 1.082
C7-H17: 1.082
C9-H18: 1.090
C10-H19: 1.091
C10-H20: 1.089
C10-H21: 1.090
C11-H22: 1.090
C11-H23: 1.090
C11-H24: 1.090

angle: value (degrees)
C1-S2-C3: 99.9
S2-C3-C4: 117.7
S2-C3-C8: 123.4
C4-C3-C8: 118.9
C3-C4-N5: 124.5
C4-N5-C6: 116.4
N5-C6-C7: 123.7
C6-C7-C8: 120.3
C7-C8-C9: 120.3
C7-C8-C3: 116.3
C9-C8-C3: 123.3
C8-C9-C10: 110.6
C8-C9-C11: 111.4
C10-C9-C11: 111.0

## CSc1cnccc1C(N)=O

bond: length (Å)
C1-S2: 1.808
S2-C3: 1.774
C3:C4: 1.399
C4:N5: 1.331
N5:C6: 1.335
C6:C7: 1.386
C7:C8: 1.392
C8-C9: 1.512
C9-N10: 1.351
C9=O11: 1.218
C8:C3: 1.402
C1-H12: 1.087
C1-H13: 1.088
C1-H14: 1.086
C4-H15: 1.083
C6-H16: 1.082
C7-H17: 1.080
N10-H18: 1.007
N10-H19: 1.004

angle: value (degrees)
C1-S2-C3: 100.2
S2-C3-C4: 116.1
S2-C3-C8: 126.0
C4-C3-C8: 118.0
C3-C4-N5: 124.7
C4-N5-C6: 116.7
N5-C6-C7: 123.4
C6-C7-C8: 119.9
C7-C8-C9: 114.8
C7-C8-C3: 117.3
C9-C8-C3: 127.9
C8-C9-N10: 117.4
C8-C9-O11: 119.8
N10-C9-O11: 122.7

## CSc1cnccc1CO

bond: length (Å)
C1-S2: 1.796
S2-C3: 1.759
C3:C4: 1.394
C4:N5: 1.336
N5:C6: 1.332
C6:C7: 1.390
C7:C8: 1.385
C8-C9: 1.499
C9-O10: 1.414
C8:C3: 1.403
C1-H11: 1.087
C1-H12: 1.087
C1-H13: 1.087
C4-H14: 1.080
C6-H15: 1.082
C7-H16: 1.079
C9-H17: 1.096
C9-H18: 1.096
O10-H19: 0.958

angle: value (degrees)
C1-S2-C3: 102.7
S2-C3-C4: 124.0
S2-C3-C8: 117.8
C4-C3-C8: 118.2
C3-C4-N5: 123.9
C4-N5-C6: 117.2
N5-C6-C7: 123.5
C6-C7-C8: 119.3
C7-C8-C9: 121.9
C7-C8-C3: 117.9
C9-C8-C3: 120.2
C8-C9-O10: 109.5